Computed conformers (isolated molecules, atoms numbered as in the SMILES, hydrogens last, from a machine-learned potential, ±0.1 kcal/mol)

C=C/C=C/C=C\C1CCC1:

| conformer | shape | relative energy (kcal/mol) |
| --- | --- | --- |
| 1 | C1-C2-C3-C4 -180°; C3-C4-C5-C6 -179°; C5-C6-C7-C8 128° | 0.00 |
| 2 | C1-C2-C3-C4 180°; C3-C4-C5-C6 180°; C5-C6-C7-C8 82° | 1.82 |
| 3 | C1-C2-C3-C4 180°; C3-C4-C5-C6 180°; C5-C6-C7-C8 -54° | 2.65 |
| 4 | C1-C2-C3-C4 180°; C3-C4-C5-C6 -37°; C5-C6-C7-C8 108° | 2.79 |
| 5 | C1-C2-C3-C4 -27°; C3-C4-C5-C6 -179°; C5-C6-C7-C8 -128° | 3.11 |

C=C/C=C\C=C/C1CCC1:

| conformer | shape | relative energy (kcal/mol) |
| --- | --- | --- |
| 1 | C1-C2-C3-C4 -180°; C3-C4-C5-C6 179°; C5-C6-C7-C8 129° | 0.00 |
| 2 | C1-C2-C3-C4 180°; C3-C4-C5-C6 180°; C5-C6-C7-C8 81° | 1.76 |
| 3 | C1-C2-C3-C4 -175°; C3-C4-C5-C6 53°; C5-C6-C7-C8 131° | 1.90 |
| 4 | C1-C2-C3-C4 -180°; C3-C4-C5-C6 180°; C5-C6-C7-C8 -55° | 2.78 |

C=C/C=C\C=C\C1CCC1:

| conformer | shape | relative energy (kcal/mol) |
| --- | --- | --- |
| 1 | C1-C2-C3-C4 179°; C3-C4-C5-C6 -179°; C5-C6-C7-C8 129° | 0.00 |
| 2 | C1-C2-C3-C4 180°; C3-C4-C5-C6 -180°; C5-C6-C7-C8 -130° | 1.05 |
| 3 | C1-C2-C3-C4 180°; C3-C4-C5-C6 -180°; C5-C6-C7-C8 53° | 1.89 |
| 4 | C1-C2-C3-C4 -180°; C3-C4-C5-C6 -180°; C5-C6-C7-C8 51° | 3.60 |
| 5 | C1-C2-C3-C4 -41°; C3-C4-C5-C6 175°; C5-C6-C7-C8 56° | 4.94 |

CN(C)c1nc(CO)cs1:

| conformer | shape | relative energy (kcal/mol) |
| --- | --- | --- |
| 1 | C1-N2-C4-N5 -163°; N5-C6-C7-O8 51°; C6-C7-O8-H19 -43° | 0.00 |
| 2 | C1-N2-C4-N5 163°; N5-C6-C7-O8 171°; C6-C7-O8-H19 -64° | 0.94 |
| 3 | C1-N2-C4-N5 18°; N5-C6-C7-O8 -178°; C6-C7-O8-H19 -177° | 1.42 |